## Enthalpies of isomers of C8H16ClO3P, calculated (gas phase, 298.15 K, ±0.2 kcal/mol)

isomer	enthalpy above the lowest of these (kcal/mol)
COP(=O)(OC)[C@H]1CCC[C@H](Cl)C1	0.0
COP(=O)(OC)[C@H]1CCC[C@@H](Cl)C1	0.4